**Calculated isomers (gas phase, 298.15 K)**

C9H12O2 (±0.2 kcal/mol):

| isomer | enthalpy above the lowest of these (kcal/mol) |
| --- | --- |
| CC(=O)C/C=C/C=C/[C@@H]1CO1 | 0.0 |
| CC(=O)C/C=C\C=C\[C@@H]1CO1 | 0.2 |
| CC(=O)C/C=C/C=C\[C@@H]1CO1 | 0.9 |
| CC(=O)C/C=C\C=C/[C@@H]1CO1 | 0.9 |

C15H16N4O4S (±1 kcal/mol):

| isomer | enthalpy above the lowest of these (kcal/mol) |
| --- | --- |
| CC(=O)N[C@@H]1C[C@@H]1C(=O)Nc1ccnc2cncc(S(C)(=O)=O)c12 | 0.0 |
| COC(=O)[C@@H]1c2ccnc(OC)c2CC[C@H]1C(=O)Nc1cnns1 | 1.7 |